Calculated geometry and vibrations (gas phase, Å, at the energy minimum)

COC[C@@H]1C=C1OC(C)=O, C7H10O3

Harmonic vibrations (cm^-1): 44, 58, 62, 88, 107, 149, 184, 239, 303, 367, 376, 412, 485, 539, 591, 607, 714, 790, 864, 926, 956, 992, 1029, 1066, 1071, 1078, 1096, 1165, 1184, 1222, 1224, 1286, 1307, 1383, 1410, 1418, 1478, 1480, 1487, 1498, 1501, 1518, 1821, 1869, 2982, 2996, 3062, 3068, 3071, 3091, 3137, 3144, 3186, 3317
Zero-point energy: 100.8 kcal/mol
Entropy at 298.15 K (vibrations below 60 cm^-1 counted as 60): 444.7 J/(mol K)
Rotational constants (GHz): 2.550, 0.734, 0.597

20
COC[C@@H]1C=C1OC(C)=O
H 1.057 3.229 1.240
C -3.273 -0.987 0.417
H 1.323 -2.370 -1.547
H -4.087 -1.475 -0.107
C -1.974 -1.385 -0.208
H 3.255 0.649 -0.891
C 2.219 0.789 -0.582
C 0.291 -0.911 -0.116
H -3.387 0.093 0.384
H 0.410 1.576 1.251
H 1.620 1.024 -1.472
O -0.948 -0.633 0.336
C 1.106 -1.591 -0.844
O -1.796 -2.219 -1.042
O 2.238 1.889 0.305
H 0.349 2.541 -0.238
H 2.230 -0.769 0.950
H -3.271 -1.290 1.462
C 0.943 2.321 0.656
C 1.694 -0.481 0.046

NNc1cccc(NCc2conn2)c1[C@@H](NN)c1nnn[nH]1, C11H15N11O

Harmonic vibrations (cm^-1): 26, 46, 57, 61, 74, 84, 95, 101, 122, 135, 152, 192, 208, 232, 248, 262, 271, 309, 324, 347, 360, 381, 386, 413, 452, 525, 561, 571, 599, 624, 639, 645, 694, 703, 724, 738, 766, 785, 789, 808, 809, 849, 852, 885, 890, 896, 906, 949, 978, 987, 993, 1008, 1009, 1037, 1054, 1070, 1077, 1085, 1089, 1106, 1113, 1141, 1159, 1173, 1186, 1207, 1237, 1264, 1267, 1277, 1282, 1314, 1320, 1328, 1346, 1355, 1372, 1386, 1399, 1441, 1444, 1474, 1494, 1505, 1506, 1516, 1554, 1580, 1637, 1640, 1652, 1686, 1694, 3020, 3037, 3131, 3180, 3199, 3237, 3271, 3382, 3427, 3472, 3482, 3519, 3542, 3554, 3590
Zero-point energy: 187.3 kcal/mol
Entropy at 298.15 K (vibrations below 60 cm^-1 counted as 60): 615.1 J/(mol K)
Rotational constants (GHz): 0.385, 0.194, 0.156

38
NNc1cccc(NCc2conn2)c1[C@@H](NN)c1nnn[nH]1
N 2.205 4.109 0.854
N -2.014 0.335 -3.280
C -1.498 -1.003 2.994
H -0.281 2.081 -0.191
N -0.065 1.105 -2.671
C -0.629 0.063 2.817
C -0.257 -0.627 0.520
C 1.394 3.323 0.062
N -2.130 -3.741 -0.034
H -2.046 -1.174 -1.838
N -1.448 -2.542 -0.382
H -2.462 -2.695 2.075
H -1.462 -4.478 0.164
O 2.849 4.345 -1.207
H 1.499 3.077 -2.147
N -1.549 -0.394 -2.257
C 1.825 3.493 -1.209
N 1.118 -1.711 -1.213
H 1.230 1.673 2.271
H -0.347 3.073 1.254
N 3.056 4.712 0.156
N -1.118 1.231 -3.523
C 0.318 2.471 0.628
C -1.777 -1.873 1.950
H -0.594 -2.697 -0.916
H -0.431 0.756 3.625
N 2.171 -2.136 -0.351
H -1.977 -1.152 3.952
C 0.500 -0.441 -0.780
C -0.354 0.085 -1.888
H 1.744 -2.565 0.460
H 2.691 -1.329 -0.010
H -2.677 -4.023 -0.833
N 0.884 1.339 1.382
H 1.531 -1.575 -2.127
C -0.014 0.260 1.582
H 1.272 0.313 -0.604
C -1.160 -1.692 0.713